Enthalpies of homolysis of C1=C(C2CC2)CCC1 (computed, isolated molecules, 298.15 K, ±1.9 kJ/mol)

bond,radicals formed,enthalpy of homolysis (kJ/mol)
C-C,[C]1=CCCC1 + [CH]1CC1,478.5
C-H,[C]1=C(C2CC2)CCC1 + [H] (hydrogen atom),476.2
C-H,C1=C([C]2CC2)CCC1 + [H] (hydrogen atom),398.4
C-H,[CH]1CC1C1=CCCC1 + [H] (hydrogen atom),454.7
C-H,[CH]1CCC=C1C1CC1 + [H] (hydrogen atom),354.2
C-H,[CH]1CC=C(C2CC2)C1 + [H] (hydrogen atom),404.6
C-H,[CH]1C=C(C2CC2)CC1 + [H] (hydrogen atom),351.6